One bond to hydrogen stretched or pressed, calculated positions (bohr) and forces (hartree/bohr, ±0.00018). Atoms in the order of the SMILES, hydrogens last

| molecule | bond | relaxed length (bohr) | length (bohr) | force on H, away from its neighbour (hartree/bohr) | energy above the relaxed shape (hartree) |
| --- | --- | --- | --- | --- | --- |
| C[C@@H]1CC[C@H](c2cccs2)CC1 | C8–H23 | 2.039 | 2.651 | -0.0942 | 0.0388 |
| O=C[C@H](CC(=O)O)[C@H]1CO1 | O7–H15 | 1.825 | 2.371 | -0.1106 | 0.0416 |
| CC(=O)C/C=C/CO | C1–H10 | 2.061 | 1.813 | 0.1243 | 0.0136 |
| COC(Cl)(C[SiH3])OC | Si6–H16 | 2.780 | 3.057 | -0.0387 | 0.0060 |
| C=CO[C@H](/C=C\CC#N)[C@@H]1CO1 | C7–H19 | 2.056 | 2.672 | -0.0892 | 0.0371 |
| O=[N+]([O-])c1ccc([C@H]2CO2)cc1 | C12–H19 | 2.038 | 2.444 | -0.0840 | 0.0208 |

# C[C@@H]1CC[C@H](c2cccs2)CC1

atom x y z Fx Fy Fz
C1 -3.474 -3.729 -2.870 -0.0007 0.0003 0.0001
C2 -3.812 -0.873 -2.648 -0.0004 -0.0005 -0.0001
C3 -1.601 0.575 -3.822 0.0002 0.0002 -0.0005
C4 0.818 0.354 -2.270 0.0001 -0.0003 0.0004
C5 0.396 1.241 0.454 0.0000 0.0007 -0.0002
C6 2.765 1.135 1.997 0.0011 -0.0007 0.0006
C7 4.014 3.088 3.139 0.0003 0.0058 0.0012
C8 6.221 2.315 4.465 0.0504 0.0499 0.0413
C9 6.617 -0.227 4.311 0.0051 0.0028 0.0038
S10 4.314 -1.680 2.556 -0.0001 0.0008 0.0001
C11 -1.771 -0.254 1.659 0.0002 -0.0002 0.0001
C12 -4.184 -0.035 0.096 0.0003 -0.0003 0.0000
H13 -3.259 -4.285 -4.841 0.0000 0.0000 -0.0001
H14 -5.114 -4.716 -2.105 0.0004 0.0001 0.0000
H15 -1.815 -4.397 -1.850 0.0003 -0.0001 0.0001
H16 -5.522 -0.373 -3.697 0.0002 -0.0001 0.0001
H17 -1.268 -0.091 -5.747 -0.0001 0.0001 0.0003
H18 -2.112 2.574 -3.962 0.0000 0.0000 0.0000
H19 2.327 1.465 -3.130 0.0000 0.0001 0.0000
H20 1.476 -1.605 -2.241 0.0000 0.0001 -0.0001
H21 -0.166 3.234 0.392 0.0000 -0.0001 0.0000
H22 3.362 5.019 3.025 0.0001 -0.0002 0.0000
H23 7.820 3.965 5.787 -0.0568 -0.0587 -0.0469
H24 8.127 -1.321 5.125 -0.0002 -0.0001 -0.0002
H25 -1.202 -2.234 1.830 -0.0001 0.0001 0.0001
H26 -2.096 0.431 3.577 0.0000 -0.0001 -0.0001
H27 -5.692 -1.140 0.970 0.0000 0.0000 0.0000
H28 -4.801 1.938 0.112 -0.0001 0.0003 0.0000

# O=C[C@H](CC(=O)O)[C@H]1CO1

atom x y z Fx Fy Fz
O1 0.739 2.076 5.341 0.0000 0.0001 0.0000
C2 1.779 0.721 3.829 -0.0001 0.0001 0.0000
C3 0.931 0.392 1.118 0.0004 -0.0004 -0.0002
C4 -1.539 1.753 0.614 -0.0019 0.0010 0.0020
C5 -2.013 2.160 -2.155 -0.0068 0.0035 -0.0125
O6 -0.478 1.944 -3.820 0.0044 -0.0011 -0.0004
O7 -4.418 2.869 -2.593 -0.0106 0.0165 -0.0971
C8 0.784 -2.395 0.535 0.0001 -0.0001 -0.0001
C9 1.697 -3.417 -1.860 -0.0001 0.0001 -0.0007
O10 3.152 -3.680 0.409 0.0000 0.0000 0.0003
H11 3.457 -0.393 4.357 0.0001 0.0000 -0.0001
H12 2.428 1.179 -0.073 -0.0001 0.0000 0.0000
H13 -3.143 0.748 1.429 0.0003 0.0000 0.0002
H14 -1.526 3.602 1.526 0.0001 -0.0003 0.0000
H15 -4.593 3.247 -4.927 0.0145 -0.0192 0.1082
H16 -0.672 -3.432 1.546 0.0000 0.0000 0.0000
H17 2.461 -2.117 -3.241 -0.0002 -0.0003 0.0003
H18 0.910 -5.164 -2.573 0.0001 0.0002 0.0001

# CC(=O)C/C=C/CO

atom x y z Fx Fy Fz
C1 2.906 -1.084 -5.285 -0.0887 -0.0719 -0.0300
C2 0.743 -0.706 -3.470 -0.0012 -0.0014 -0.0016
O3 -1.261 0.170 -4.135 -0.0005 0.0002 0.0006
C4 1.234 -1.494 -0.755 -0.0002 -0.0002 0.0003
C5 -0.858 -0.792 1.001 -0.0001 0.0001 -0.0001
C6 -0.551 0.607 3.072 -0.0004 0.0001 0.0003
C7 -2.685 1.353 4.766 0.0004 0.0004 -0.0006
O8 -3.029 4.020 4.806 0.0000 -0.0002 0.0000
H9 3.618 -3.013 -5.168 -0.0017 -0.0013 -0.0006
H10 4.270 0.020 -4.830 0.0936 0.0757 0.0311
H11 2.295 -0.669 -7.198 -0.0014 -0.0016 0.0001
H12 3.027 -0.678 -0.139 0.0001 0.0001 0.0001
H13 1.521 -3.544 -0.777 0.0000 0.0002 -0.0002
H14 -2.733 -1.454 0.505 0.0002 0.0000 0.0000
H15 1.303 1.334 3.562 0.0001 0.0000 0.0000
H16 -4.416 0.391 4.177 -0.0001 -0.0001 0.0000
H17 -2.293 0.831 6.716 0.0000 -0.0001 0.0003
H18 -3.274 4.557 3.091 0.0000 0.0000 0.0001

# COC(Cl)(C[SiH3])OC

atom x y z Fx Fy Fz
C1 -3.127 1.558 -3.443 0.0001 -0.0002 0.0004
O2 -1.006 0.012 -2.821 0.0001 -0.0003 0.0002
C3 -0.864 -0.797 -0.389 -0.0005 0.0006 -0.0006
Cl4 -3.470 -3.152 0.178 0.0001 -0.0001 -0.0001
C5 1.617 -2.169 -0.041 -0.0002 0.0009 -0.0006
Si6 4.445 -0.023 -0.328 0.0010 0.0165 -0.0318
O7 -1.259 1.225 1.197 0.0000 -0.0002 0.0002
C8 -1.128 0.753 3.837 0.0003 0.0003 -0.0002
H9 -4.876 0.596 -2.944 0.0000 0.0001 0.0000
H10 -3.026 1.826 -5.471 0.0001 0.0000 -0.0002
H11 -3.016 3.366 -2.477 -0.0002 0.0001 -0.0001
H12 1.718 -3.638 -1.478 0.0001 -0.0003 -0.0002
H13 1.643 -3.117 1.786 0.0003 0.0001 0.0001
H14 4.433 1.870 1.720 0.0000 0.0002 -0.0009
H15 6.727 -1.607 -0.057 -0.0002 0.0005 -0.0007
H16 4.514 1.400 -3.033 -0.0007 -0.0180 0.0342
H17 0.776 0.217 4.408 0.0001 -0.0001 0.0000
H18 -2.466 -0.714 4.374 -0.0002 -0.0002 0.0001
H19 -1.627 2.523 4.741 -0.0001 0.0001 0.0001

# C=CO[C@H](/C=C\CC#N)[C@@H]1CO1

atom x y z Fx Fy Fz
C1 -5.101 0.165 -0.888 0.0005 0.0000 0.0007
C2 -3.941 0.320 -3.116 -0.0001 0.0002 -0.0007
O3 -1.414 0.288 -3.594 0.0001 0.0000 -0.0004
C4 0.200 0.030 -1.468 -0.0002 -0.0007 0.0002
C5 0.303 2.454 0.015 -0.0003 0.0007 -0.0002
C6 0.882 2.673 2.454 0.0011 -0.0063 -0.0021
C7 1.503 0.503 4.192 0.0138 -0.0602 -0.0354
C8 -0.632 -0.062 5.867 0.0060 -0.0019 -0.0063
N9 -2.356 -0.481 7.140 -0.0025 -0.0004 0.0019
C10 2.756 -0.648 -2.518 -0.0008 -0.0002 0.0002
C11 3.490 -3.288 -2.797 0.0002 0.0000 -0.0011
O12 4.413 -1.794 -0.725 0.0007 -0.0008 -0.0007
H13 -7.137 0.192 -0.868 -0.0004 0.0000 0.0000
H14 -4.134 0.039 0.901 -0.0001 -0.0001 0.0000
H15 -4.975 0.482 -4.868 0.0001 0.0000 0.0000
H16 -0.453 -1.542 -0.292 -0.0001 0.0007 -0.0006
H17 -0.112 4.139 -1.069 -0.0002 0.0003 -0.0003
H18 0.883 4.533 3.306 0.0002 -0.0001 0.0009
H19 2.145 -1.699 2.821 -0.0196 0.0734 0.0467
H20 3.129 0.977 5.364 0.0014 -0.0048 -0.0030
H21 3.628 0.764 -3.716 0.0004 0.0003 -0.0002
H22 4.909 -3.797 -4.178 -0.0001 0.0000 0.0003
H23 2.157 -4.750 -2.280 -0.0001 0.0000 0.0002

# O=[N+]([O-])c1ccc([C@H]2CO2)cc1

atom x y z Fx Fy Fz
O1 3.207 4.817 5.393 0.0015 0.0008 -0.0004
N2 3.847 4.060 3.307 -0.0007 0.0005 0.0016
O3 5.756 4.724 2.192 0.0006 0.0001 -0.0005
C4 2.199 2.219 2.047 -0.0011 0.0017 0.0045
C5 2.884 1.316 -0.315 -0.0007 -0.0008 -0.0004
C6 1.321 -0.426 -1.495 -0.0001 -0.0002 -0.0005
C7 -0.893 -1.238 -0.320 0.0009 0.0002 -0.0003
C8 -2.605 -3.054 -1.596 -0.0001 -0.0002 -0.0002
C9 -3.490 -2.607 -4.185 -0.0003 0.0002 -0.0005
O10 -1.581 -4.437 -3.668 0.0000 0.0002 0.0002
C11 -1.521 -0.317 2.066 -0.0014 0.0010 0.0035
C12 0.021 1.430 3.270 -0.0181 0.0266 0.0683
H13 4.610 1.967 -1.181 0.0001 0.0002 0.0001
H14 1.820 -1.195 -3.321 0.0000 0.0002 0.0003
H15 -3.804 -4.160 -0.358 -0.0001 -0.0001 0.0002
H16 -5.290 -3.373 -4.784 0.0004 0.0001 0.0001
H17 -2.837 -0.929 -5.160 -0.0001 -0.0003 0.0002
H18 -3.221 -0.970 2.994 -0.0001 -0.0001 -0.0003
H19 -0.516 2.321 5.482 0.0191 -0.0302 -0.0760